Computed deprotonation enthalpies (gas phase, 298.15 K, ±0.6 kcal/mol):

CC(=O)Oc1ccc(Br)cn1

ion formed: atom; deprotonation enthalpy (kcal/mol)
- [CH2-]C(=O)Oc1ccc(Br)cn1: C; 354.8

CC(=O)Oc1ccc(C#N)nc1

- [CH2-]C(=O)Oc1ccc(C#N)nc1: C; 346.7

CC(=O)Oc1ccc(C(C)(C)C)cn1

- [CH2-]C(=O)Oc1ccc(C(C)(C)C)cn1: C; 360.4

CC(=O)Oc1ccc(C(C)=O)cn1

- [CH2-]C(=O)Oc1ccc(C(C)=O)cn1: C; 352.6
- [CH2-]C(=O)c1ccc(OC(C)=O)nc1: C; 354.9

CC(=O)Oc1ccc(C(F)(F)F)nc1

- [CH2-]C(=O)Oc1ccc(C(F)(F)F)nc1: C; 351.1

CC(=O)Oc1ccc(C(N)=O)cn1

- CC(=O)Oc1ccc(C([NH-])=O)cn1: N; 345.9
- [CH2-]C(=O)Oc1ccc(C(N)=O)cn1: C; 354.0

CC(=O)Oc1ccc(C2CC2)cn1

- [CH2-]C(=O)Oc1ccc(C2CC2)cn1: C; 360.4

CC(=O)Oc1ccc(C=O)nc1

- [CH2-]C(=O)Oc1ccc(C=O)nc1: C; 350.6

CC(=O)Oc1ccc(CN)cn1

- [CH2-]C(=O)Oc1ccc(CN)cn1: C; 358.7
- CC(=O)Oc1ccc(C[NH-])cn1: N; 383.1

CC(=O)Oc1ccc(CN)nc1

- [CH2-]C(=O)Oc1ccc(CN)nc1: C; 356.4
- CC(=O)Oc1ccc(C[NH-])nc1: N; 388.4

CC(=O)Oc1ccc(Cc2ccccc2)nc1

- [CH2-]C(=O)Oc1ccc(Cc2ccccc2)nc1: C; 357.2